Isomers (computed, isolated molecules, 298.15 K)

C18H31NOS (±1.3 kJ/mol)

isomer                                                    enthalpy above the lowest of these (kJ/mol)
CC(=O)[C@@H]1C[C@@H]2CCC[C@@H](NCC3CCCC3)[C@H]2C[C@@H]1S  0.0
CC(=O)[C@@H]1C[C@@H]2CCC[C@H](NCC3CCCC3)[C@H]2C[C@@H]1S   0.0
CC(=O)[C@@H]1C[C@@H]2CCC[C@H](NCC3CCCC3)[C@@H]2C[C@H]1S   20.4
CC(=O)[C@@H]1C[C@@H]2CCC[C@@H](NCC3CCCC3)[C@H]2C[C@H]1S   22.1

C9H15BrO2 (±2 kJ/mol)

isomer                                 enthalpy above the lowest of these (kJ/mol)
CC(=O)OCC[C@@H](Br)C1CCC1              0.0
COC(=O)CC[C@@H](Br)C1CCC1              11.8
CO[C@@H]1C[C@@H](/C=C/Br)[C@@H](OC)C1  131.0

C7H8O3S (±2 kJ/mol)

isomer               enthalpy above the lowest of these (kJ/mol)
CS(=O)(=O)c1ccccc1O  0.0
O=CCC(O)(O)c1cccs1   14.6
COc1ccc(CC(=O)O)s1   15.9
COC(=O)c1ccc(SC)o1   46.9
COc1cscc1OC(C)=O     49.3
COc1ccc(OC(C)=O)s1   72.7
C#CCC(=O)OC(=O)CSC   138.7
C#CCC(=S)OCC(=O)OC   205.2

C17H25BN2O3S (±1.4 kJ/mol)

isomer                                           enthalpy above the lowest of these (kJ/mol)
CC(=O)[C@@H]1CCC[C@H]1B(O)OCSc1cnc2c(n1)CCCCC2   0.0
CC(=O)[C@@H]1CCC[C@@H]1B(O)OCSc1cnc2c(n1)CCCCC2  4.6

C8H11N3 (±0.9 kJ/mol)

isomer                            enthalpy above the lowest of these (kJ/mol)
c1nc2c([nH]1)[C@@H]1NCC[C@@H]1C2  0.0
c1nc2c([nH]1)[C@@H]1NCC[C@H]1C2   63.1

C3H2ClN (±0.6 kJ/mol)

isomer      enthalpy above the lowest of these (kJ/mol)
N#C/C=C/Cl  0.0
N#C/C=C\Cl  0.4

C6H13FN2 (±0.8 kJ/mol)

isomer                   enthalpy above the lowest of these (kJ/mol)
NN[C@@H]1CCC[C@@H](F)C1  0.0
NN[C@@H]1CCC[C@H](F)C1   1.3

C7H10FN (±0.8 kJ/mol)

isomer                  enthalpy above the lowest of these (kJ/mol)
N#C[C@@H]1CCCC[C@H]1F   0.0
N#C[C@@H]1CCCC[C@@H]1F  2.3